# Geometry and vibrations, computed (isolated molecules, Å, at the energy minimum)

## CP(C)C(=O)[C@@]1(OC(F)(F)F)CCCC[C@@H]1P(C)C, C12H21F3O2P2

Harmonic vibrations (cm^-1): 40, 57, 62, 67, 90, 99, 105, 129, 152, 169, 176, 179, 190, 197, 206, 215, 224, 226, 231, 256, 266, 290, 302, 334, 358, 380, 397, 443, 460, 485, 516, 537, 565, 631, 648, 685, 687, 707, 717, 725, 734, 744, 807, 819, 832, 844, 870, 877, 884, 905, 912, 919, 930, 969, 974, 978, 996, 1028, 1074, 1096, 1101, 1129, 1166, 1180, 1192, 1223, 1241, 1263, 1290, 1304, 1306, 1316, 1321, 1325, 1332, 1340, 1371, 1380, 1388, 1399, 1461, 1466, 1469, 1475, 1476, 1480, 1482, 1491, 1492, 1494, 1501, 1510, 1722, 3021, 3022, 3029, 3036, 3036, 3036, 3041, 3054, 3063, 3079, 3089, 3100, 3113, 3115, 3118, 3121, 3124, 3125, 3145, 3146, 3147
Zero-point energy: 844.8 kJ/mol
Entropy at 298.15 K (vibrations below 60 cm^-1 counted as 60): 637.6 J/(mol K)
Rotational constants (GHz): 0.352, 0.327, 0.243

40
CP(C)C(=O)[C@@]1(OC(F)(F)F)CCCC[C@@H]1P(C)C C12H21F3O2P2
H -2.2415 4.3627 1.0342
H 2.2301 -2.0457 1.8584
F -2.9885 -1.6667 1.0159
C -1.3754 -2.3273 -1.5767
O -1.0221 -0.6161 0.9825
H -1.7887 -2.8150 -0.6937
H 0.4700 3.8993 -0.5419
H 1.1593 -0.2542 -1.4417
H 0.9574 -1.0780 2.6392
C -0.6404 -0.2020 -0.3568
H -3.1042 2.8967 0.5678
H 1.9497 -2.4989 -0.6773
C -2.1794 3.4530 0.4370
C 0.8181 -0.6787 -0.4904
C 1.9371 -1.0426 2.1681
H -2.0537 3.7220 -0.6116
H -2.5552 -0.5268 -1.3055
H -1.1876 -0.3367 -2.3783
P -0.7356 2.4810 1.0511
C 0.0812 -2.7366 -1.7378
H 0.1647 -3.8230 -1.7876
H 0.4535 4.5658 1.1075
H 0.5380 -2.6369 0.3583
H 3.7018 -1.2608 -0.1824
C -0.6275 1.3430 -0.4756
F -2.9734 0.4722 0.8909
H 4.3208 0.1219 0.7309
C 3.5492 -0.2028 0.0331
C 0.9054 -2.2008 -0.5731
C -2.2977 -0.5780 1.3780
C -1.5141 -0.8136 -1.4535
H 1.5489 3.2309 0.7115
C 0.5681 3.6574 0.5154
H 3.6663 0.3713 -0.8853
P 1.9086 0.1517 0.7779
H 2.6565 -0.6797 2.9020
O -0.4849 1.8111 -1.5821
H 0.4766 -2.3393 -2.6774
F -2.3255 -0.5169 2.6984
H -1.9661 -2.6631 -2.4296

## C=Cc1ccc(OC)[nH]1, C7H9NO

Harmonic vibrations (cm^-1): 75, 104, 158, 183, 220, 258, 340, 414, 462, 490, 582, 648, 654, 695, 723, 745, 829, 874, 976, 1006, 1007, 1050, 1057, 1096, 1188, 1207, 1241, 1274, 1311, 1317, 1448, 1453, 1474, 1497, 1500, 1519, 1560, 1625, 1688, 3030, 3100, 3149, 3167, 3174, 3245, 3249, 3274, 3687
Zero-point energy: 388.9 kJ/mol
Entropy at 298.15 K (vibrations below 60 cm^-1 counted as 60): 384.6 J/(mol K)
Rotational constants (GHz): 4.690, 0.957, 0.798

18
C=Cc1ccc(OC)[nH]1 C7H9NO
H 2.9874 -2.1618 2.5451
C 2.2098 -1.8359 1.8722
C 0.6422 1.3555 0.5922
H 1.6533 -2.6090 1.3589
C -2.4659 0.4521 -2.1346
H 2.5464 0.1987 2.2325
H -0.9128 2.2857 -0.7374
O -1.6505 -0.4769 -1.4389
H -3.0126 1.0826 -1.4326
N 0.0887 -0.7222 0.0597
H -3.1616 -0.1345 -2.7235
C 1.9571 -0.5320 1.6929
H 0.0566 -1.7228 0.0082
C -0.4322 1.4092 -0.3436
C -0.7366 0.1014 -0.6387
C 0.9512 0.0359 0.8301
H 1.1386 2.1956 1.0470
H -1.8591 1.0784 -2.7896

## O=C(NCF)NCBr, C3H6BrFN2O

Harmonic vibrations (cm^-1): 44, 66, 95, 118, 222, 296, 372, 432, 463, 574, 607, 648, 659, 774, 840, 975, 1004, 1071, 1187, 1218, 1259, 1285, 1317, 1349, 1441, 1475, 1490, 1530, 1562, 1799, 3094, 3138, 3164, 3222, 3596, 3666
Zero-point energy: 275.5 kJ/mol
Entropy at 298.15 K (vibrations below 60 cm^-1 counted as 60): 401.2 J/(mol K)
Rotational constants (GHz): 2.542, 0.633, 0.557

14
O=C(NCF)NCBr C3H6BrFN2O
Br 2.8527 -1.2512 1.2154
H -2.7857 1.3450 0.2528
N -0.7768 1.3173 -0.1162
O 1.3635 1.3017 -0.8712
H 2.2022 -0.9254 -1.1637
H -2.1368 -0.2203 -0.3227
H -0.1617 -0.9891 0.5860
C 0.4230 0.7001 -0.4058
H 1.4722 -2.4193 -0.4790
C -1.9479 0.6568 0.2912
H -0.7293 2.3192 -0.0905
F -1.8552 0.1882 1.6078
N 0.4316 -0.6623 -0.1606
C 1.6483 -1.3607 -0.3435

## C=C[C@@](N)(C#N)CC(=O)OC, C7H10N2O2

Harmonic vibrations (cm^-1): 25, 80, 92, 124, 153, 167, 174, 220, 281, 301, 328, 358, 398, 415, 488, 558, 596, 609, 685, 735, 766, 899, 912, 942, 966, 995, 1020, 1038, 1057, 1120, 1186, 1206, 1223, 1253, 1281, 1331, 1334, 1404, 1448, 1454, 1482, 1498, 1508, 1652, 1693, 1791, 2273, 3069, 3071, 3129, 3156, 3160, 3174, 3187, 3259, 3497, 3585
Zero-point energy: 441.5 kJ/mol
Entropy at 298.15 K (vibrations below 60 cm^-1 counted as 60): 448.6 J/(mol K)
Rotational constants (GHz): 1.978, 0.670, 0.608

21
C=C[C@@](N)(C#N)CC(=O)OC C7H10N2O2
C -0.0547 0.0034 -0.6929
H 4.1830 0.7607 -1.0175
C 0.4435 1.4773 1.2034
H -3.6027 -1.8126 -0.2777
C 2.2030 0.9430 -0.3624
H 3.5210 -0.6638 -0.0325
C 3.3669 0.3099 -0.4730
C 0.9974 0.3811 0.3605
H -3.9415 -0.1841 0.3341
O -2.3565 -0.3147 -0.9993
H -4.3189 -0.5880 -1.3648
C -3.6408 -0.7584 -0.5375
O -1.5265 -0.8949 1.0006
N 1.3511 -0.7938 1.1347
H -0.2372 0.8389 -1.3659
N 0.0254 2.3374 1.8548
H 2.0261 -0.5463 1.8469
C -1.3701 -0.4492 -0.1093
H 0.3569 -0.8179 -1.2812
H 0.5191 -1.1435 1.5947
H 2.0555 1.9156 -0.8156